**Calculated reaction enthalpies from bond strengths (gas phase, 298.15 K, bond dissociation enthalpies in kcal/mol, ±0.5 kcal/mol)**

COC(O)(Cl)C[Si](C)(C)C + [H][H] → Cl + COC(O)C[Si](C)(C)C: ΔH -10.4 kcal/mol
  broken: Cl-C in COC(O)(Cl)C[Si](C)(C)C 84.4, H-H in [H][H] 104.1
  formed: Cl-H in Cl 103.0, C-H in COC(O)C[Si](C)(C)C 95.9